**Bonds broken and formed, calculated (gas phase, 298.15 K, bond dissociation enthalpies in kJ/mol, ±2 kJ/mol)**

C#CCC=CC=C + OO → O + C#CCC=C(O)C=C: ΔH -279.9 kJ/mol
  broken: H-C in C#CCC=CC=C 431.0, O-O in OO 209.5
  formed: H-O in O 496.4, C-O in C#CCC=C(O)C=C 424.0

C=C(C)C=CC=CC=O + Cl → CCl + C=CC=CC=CC=O: ΔH 44.8 kJ/mol
  broken: C-C in C=C(C)C=CC=CC=O 362.5, Cl-H in Cl 431.1
  formed: C-Cl in CCl 349.7, C-H in C=CC=CC=CC=O 399.1